## Isomers of C14H12N2O, computed (gas phase, 298.15 K, machine-learned potential, ±0.3 kcal/mol)

| isomer | enthalpy above the lowest of these (kcal/mol) |
| --- | --- |
| O=C1N[C@H](c2ccncc2)[C@@H]1c1ccccc1 | 0.0 |
| O=C1N[C@H](c2ccncc2)[C@H]1c1ccccc1 | 0.0 |